Heats of reaction (computed, gas phase, 298.15 K, machine-learned potential, ±3 kJ/mol)

{"reaction": "FC(=CCl)C1CCCc2nncnc2CC1 + O → OC(Cl)C(F)C1CCCc2nncnc2CC1", "type": "reverse of the loss of water", "reaction_enthalpy_kj_per_mol": -58}
{"reaction": "OC(O)C(F)C1CCCc2nncnc2CC1 + Cl → OC(Cl)C(F)C1CCCc2nncnc2CC1 + O", "type": "reverse of the exchange of chlorine for hydroxyl", "reaction_enthalpy_kj_per_mol": -2}
{"reaction": "NCS(=O)(=O)NC(Cl)Br + Cl → NCS(=O)(=O)NCBr + ClCl", "type": "reverse of the chlorination of a saturated carbon", "reaction_enthalpy_kj_per_mol": 103}
{"reaction": "NCNS(=O)(=O)CN + Br → NCS(=O)(=O)NCBr + N", "type": "reverse of the exchange of bromine for amino", "reaction_enthalpy_kj_per_mol": -9}
{"reaction": "CC(=O)c1ccc(C2(Cl)CC2)[nH]1 + Cl → CC(=O)c1ccc(C2CC2)[nH]1 + ClCl", "type": "reverse of the chlorination of a saturated carbon", "reaction_enthalpy_kj_per_mol": 119}
{"reaction": "CC(=O)c1[nH]c(C2CC2)cc1Cl + Cl → CC(=O)c1ccc(C2CC2)[nH]1 + ClCl", "type": "reverse of the chlorination of the aromatic ring", "reaction_enthalpy_kj_per_mol": 113}
{"reaction": "CC(=O)Nc1ccc2c(C)c(Cl)[nH]c2c1 + Cl → CC(=O)Nc1ccc2c(C)c[nH]c2c1 + ClCl", "type": "reverse of the chlorination of the aromatic ring", "reaction_enthalpy_kj_per_mol": 119}
{"reaction": "CC + Cc1c[nH]c2cc(NC=O)ccc12 → CC(=O)Nc1ccc2c(C)c[nH]c2c1 + C", "type": "reverse of the exchange of groups with methane", "reaction_enthalpy_kj_per_mol": -35}